**Electron affinities of radicals (computed, gas phase, 298.15 K, from a machine-learned potential, ±0.6 kcal/mol)**

radical	anion	electron affinity (kcal/mol)
N#C[CH]CC(CO)c1ccc(N)cc1	N#C[CH-]CC(CO)c1ccc(N)cc1	36.8
[CH2]C(=O)OC1CCCC(OC(C)=O)C1	[CH2-]C(=O)OC1CCCC(OC(C)=O)C1	44.5
N#CCCC(CO)c1ccc([NH])cc1	N#CCCC(CO)c1ccc([NH-])cc1	48.2
N#CCCC(C[O])c1ccc(N)cc1	N#CCCC(C[O-])c1ccc(N)cc1	57.9